Calculated positions (Å), relaxed molecules. Atoms in the order of the SMILES, hydrogens last

17
C6H9FO
C -2.502 1.899 1.028
C -2.155 0.830 0.594
C -1.696 -0.461 0.090
C -0.200 -0.643 0.300
F 0.097 -1.969 -0.055
C 0.655 0.293 -0.521
C 2.146 0.068 -0.328
O 2.626 -1.095 -0.975
H -2.824 2.838 1.405
H -1.918 -0.550 -0.974
H -2.219 -1.266 0.606
H 0.042 -0.551 1.360
H 0.405 0.183 -1.578
H 0.401 1.311 -0.220
H 2.701 0.898 -0.761
H 2.378 0.041 0.744
H 2.062 -1.826 -0.715

SMILES: C#CC[C@@H](F)CCO


11
C3H5NOSi
Si -1.694 -0.782 -0.337
C -0.034 -0.030 -0.005
C 1.125 -0.511 0.514
N 2.086 0.490 0.550
C 1.476 1.514 0.058
O 0.197 1.300 -0.305
H -2.012 -0.718 -1.774
H -1.602 -2.185 0.102
H -2.740 -0.076 0.422
H 1.333 -1.506 0.863
H 1.865 2.506 -0.090

SMILES: [SiH3]c1cnco1